Conformers, calculated (isolated molecules, atoms numbered as in the SMILES, hydrogens last, ±0.004 eV)

NCC(=O)/C=C(\O)c1ccc(C(F)(F)F)cc1

conformer: shape, energy above the lowest (eV)
- 1: H18-N1-C2-C3 -53°; N1-C2-C3-O4 3°; C2-C3-C5-C6 -180°; C5-C6-O7-H23 0°; C5-C6-C8-C9 -160°; hydrogen bond O7-H···O4 1.64 Å, 0.000
- 2: H18-N1-C2-C3 -151°; N1-C2-C3-O4 17°; C2-C3-C5-C6 -178°; C5-C6-O7-H23 0°; C5-C6-C8-C9 -20°; hydrogen bond O7-H···O4 1.65 Å, 0.038
- 3: H18-N1-C2-C3 165°; N1-C2-C3-O4 159°; C2-C3-C5-C6 -178°; C5-C6-O7-H23 1°; C5-C6-C8-C9 -12°; hydrogen bond O7-H···O4 1.61 Å, 0.039
- 4: H18-N1-C2-C3 -151°; N1-C2-C3-O4 18°; C2-C3-C5-C6 -179°; C5-C6-O7-H23 0°; C5-C6-C8-C9 -175°; hydrogen bond O7-H···O4 1.64 Å, 0.040

NCC(=O)/C=C(\O)c1ccc([N+](=O)[O-])cc1

- 1: H17-N1-C2-C3 -59°; N1-C2-C3-O4 -1°; C2-C3-C5-C6 180°; C5-C6-O7-H22 0°; C5-C6-C8-C9 -18°; hydrogen bond O7-H···O4 1.64 Å, 0.000
- 2: H17-N1-C2-C3 165°; N1-C2-C3-O4 160°; C2-C3-C5-C6 -179°; C5-C6-O7-H22 1°; C5-C6-C8-C9 -15°; hydrogen bond O7-H···O4 1.62 Å, 0.034
- 3: H17-N1-C2-C3 77°; N1-C2-C3-O4 -158°; C2-C3-C5-C6 179°; C5-C6-O7-H22 -1°; C5-C6-C8-C9 163°; hydrogen bond O7-H···O4 1.62 Å, 0.035

NCC(=O)/C=C(/O)c1cccs1

- 1: H13-N1-C2-C3 -57°; N1-C2-C3-O4 1°; C2-C3-C5-C6 176°; C5-C6-O7-H18 3°; C5-C6-C8-C9 8°, 0.000
- 2: H13-N1-C2-C3 60°; N1-C2-C3-O4 1°; C2-C3-C5-C6 162°; C5-C6-O7-H18 -166°; C5-C6-C8-C9 39°, 0.029
- 3: H13-N1-C2-C3 55°; N1-C2-C3-O4 -3°; C2-C3-C5-C6 161°; C5-C6-O7-H18 -167°; C5-C6-C8-C9 38°, 0.030
- 4: H13-N1-C2-C3 42°; N1-C2-C3-O4 -37°; C2-C3-C5-C6 -47°; C5-C6-O7-H18 161°; C5-C6-C8-C9 -37°, 0.100

NCC(=O)/C=C\O

- 1: H8-N1-C2-C3 -57°; N1-C2-C3-O4 0°; C2-C3-C5-C6 179°; C5-C6-O7-H14 0°; hydrogen bond O7-H···O4 1.69 Å, 0.000
- 2: H8-N1-C2-C3 -150°; N1-C2-C3-O4 16°; C2-C3-C5-C6 -178°; C5-C6-O7-H14 0°; hydrogen bond O7-H···O4 1.71 Å, 0.038
- 3: H8-N1-C2-C3 167°; N1-C2-C3-O4 159°; C2-C3-C5-C6 -178°; C5-C6-O7-H14 1°; hydrogen bond O7-H···O4 1.67 Å, 0.061
- 4: H8-N1-C2-C3 179°; N1-C2-C3-O4 -126°; C2-C3-C5-C6 -7°; C5-C6-O7-H14 -15°; hydrogen bond O7-H···N1 1.68 Å, 0.171